Distorted molecules, calculated positions (Å) and forces (eV/Å, ±0.009). Atoms in the order of the SMILES, hydrogens last

N=C/C=C/c1ccc(C(F)(F)F)cc1

Energy above the relaxed shape: 3.483 eV

| atom | x (Å) | y (Å) | z (Å) | Fx (eV/Å) | Fy (eV/Å) | Fz (eV/Å) |
| --- | --- | --- | --- | --- | --- | --- |
| N1 | -0.353 | 1.239 | 4.973 | 1.694 | -1.765 | -4.334 |
| C2 | -0.617 | 1.647 | 3.744 | 0.263 | -2.793 | 2.983 |
| C3 | -0.241 | 0.821 | 2.686 | 0.210 | -0.479 | -6.210 |
| C4 | -0.662 | 1.110 | 1.317 | 7.225 | -7.474 | 3.889 |
| C5 | -0.120 | 0.367 | 0.057 | -1.583 | 0.937 | 6.826 |
| C6 | 0.600 | -0.771 | 0.121 | 2.220 | -3.751 | -0.412 |
| C7 | 0.940 | -1.485 | -1.109 | -1.097 | 3.210 | 7.441 |
| C8 | 0.489 | -0.913 | -2.184 | 0.491 | -3.563 | -4.468 |
| C9 | 0.709 | -1.778 | -3.369 | 1.443 | 3.716 | -3.470 |
| F10 | -0.285 | -2.391 | -3.922 | -1.989 | -2.244 | 1.080 |
| F11 | 1.070 | -1.007 | -4.437 | 0.321 | 1.995 | -0.598 |
| F12 | 1.779 | -2.491 | -3.261 | 1.027 | -2.780 | 1.182 |
| C13 | -0.261 | 0.158 | -2.249 | -4.099 | 4.556 | -0.766 |
| C14 | -0.677 | 0.756 | -1.052 | -0.321 | 2.249 | -5.105 |
| H15 | -0.672 | 1.937 | 5.502 | -1.831 | 3.210 | 3.488 |
| H16 | -1.322 | 2.383 | 3.553 | -0.902 | 1.954 | -0.338 |
| H17 | 0.479 | 0.011 | 2.824 | -0.328 | 0.315 | 0.346 |
| H18 | -1.259 | 1.839 | 1.289 | -4.749 | 5.732 | -1.204 |
| H19 | 0.861 | -1.294 | 1.070 | -0.099 | 0.890 | -0.729 |
| H20 | 1.449 | -2.345 | -0.982 | 1.501 | -2.611 | -0.242 |
| H21 | -0.705 | 0.618 | -3.176 | 0.865 | -1.049 | 0.806 |
| H22 | -1.241 | 1.681 | -1.070 | -0.262 | -0.256 | -0.167 |

C#C[C@@H]1N[C@@H]1CN

Energy above the relaxed shape: 4.947 eV

| atom | x (Å) | y (Å) | z (Å) | Fx (eV/Å) | Fy (eV/Å) | Fz (eV/Å) |
| --- | --- | --- | --- | --- | --- | --- |
| C1 | -1.545 | 1.969 | -0.807 | -0.157 | 0.350 | -0.081 |
| C2 | -1.198 | 0.813 | -0.894 | -0.572 | -3.016 | 1.247 |
| C3 | -1.036 | -0.796 | -0.686 | -4.688 | 6.549 | -4.451 |
| N4 | -1.294 | -1.486 | 0.543 | -0.179 | -0.287 | 0.289 |
| C5 | 0.010 | -1.158 | 0.035 | 9.892 | -5.002 | 2.207 |
| C6 | 1.057 | -0.170 | 0.710 | -9.064 | -7.405 | 6.102 |
| N7 | 1.984 | 0.243 | 0.064 | 11.951 | 10.658 | -12.914 |
| H8 | -1.912 | 2.977 | -0.754 | 0.319 | -0.333 | -0.121 |
| H9 | -1.392 | -1.231 | -1.575 | -0.083 | -0.804 | -0.789 |
| H10 | -1.515 | -0.831 | 1.250 | -0.470 | 0.773 | 0.983 |
| H11 | 0.667 | -2.090 | -0.364 | -1.724 | 1.850 | 0.957 |
| H12 | 0.487 | 0.467 | 1.157 | -4.442 | 4.815 | 2.409 |
| H13 | 1.538 | -0.473 | 1.560 | 0.414 | -2.988 | 2.829 |
| H14 | 2.826 | 0.924 | 0.448 | -3.100 | -2.763 | -0.470 |
| H15 | 1.531 | 1.003 | -0.706 | 1.905 | -2.396 | 1.801 |

C/C(=C/C1CC1)c1ccc(C)cc1

Energy above the relaxed shape: 0.280 eV

| atom | x (Å) | y (Å) | z (Å) | Fx (eV/Å) | Fy (eV/Å) | Fz (eV/Å) |
| --- | --- | --- | --- | --- | --- | --- |
| C1 | 2.730 | -1.049 | 0.694 | 0.094 | 0.139 | -0.020 |
| C2 | 1.245 | -0.963 | 0.479 | -0.385 | -2.002 | 0.519 |
| C3 | 0.496 | -2.103 | 0.720 | -2.267 | 6.005 | -1.848 |
| C4 | -1.012 | -2.081 | 0.608 | 0.984 | -0.786 | 0.249 |
| C5 | -1.738 | -3.135 | 1.405 | -0.143 | 0.019 | -0.025 |
| C6 | -1.660 | -3.258 | -0.086 | -0.057 | 0.013 | -0.004 |
| C7 | 0.716 | 0.342 | 0.013 | -0.149 | -0.234 | 0.050 |
| C8 | -0.130 | 0.422 | -1.095 | -0.037 | -0.022 | -0.031 |
| C9 | -0.615 | 1.646 | -1.539 | 0.010 | -0.002 | -0.027 |
| C10 | -0.271 | 2.833 | -0.895 | -0.022 | 0.002 | -0.001 |
| C11 | -0.824 | 4.154 | -1.352 | 0.036 | -0.007 | 0.005 |
| C12 | 0.586 | 2.756 | 0.201 | 0.023 | 0.024 | 0.014 |
| C13 | 1.078 | 1.535 | 0.645 | 0.024 | -0.043 | 0.029 |
| H14 | 3.056 | -0.369 | 1.482 | 0.033 | 0.011 | 0.011 |
| H15 | 3.024 | -2.058 | 0.979 | 0.005 | 0.021 | -0.003 |
| H16 | 3.271 | -0.767 | -0.211 | 0.025 | -0.001 | -0.003 |
| H17 | 0.937 | -2.956 | 0.996 | 1.659 | -3.145 | 1.033 |
| H18 | -1.518 | -1.133 | 0.501 | 0.240 | 0.050 | 0.021 |
| H19 | -1.133 | -3.806 | 1.996 | -0.006 | 0.001 | 0.025 |
| H20 | -2.686 | -2.867 | 1.845 | -0.016 | -0.028 | 0.001 |
| H21 | -2.553 | -3.070 | -0.662 | -0.013 | -0.019 | 0.006 |
| H22 | -1.000 | -4.008 | -0.495 | -0.012 | 0.003 | -0.016 |
| H23 | -0.399 | -0.486 | -1.618 | 0.004 | 0.014 | 0.015 |
| H24 | -1.263 | 1.680 | -2.406 | 0.007 | 0.000 | 0.012 |
| H25 | -1.140 | 4.108 | -2.392 | -0.007 | 0.001 | -0.010 |
| H26 | -1.690 | 4.439 | -0.753 | -0.014 | 0.005 | 0.005 |
| H27 | -0.082 | 4.945 | -1.254 | -0.005 | -0.005 | 0.001 |
| H28 | 0.875 | 3.664 | 0.716 | -0.004 | -0.015 | -0.010 |
| H29 | 1.740 | 1.510 | 1.500 | -0.004 | 0.002 | 0.001 |

C=C[C@@H](C=O)S/C=C/c1ccc(C(F)(F)F)cc1

Energy above the relaxed shape: 7.395 eV

| atom | x (Å) | y (Å) | z (Å) | Fx (eV/Å) | Fy (eV/Å) | Fz (eV/Å) |
| --- | --- | --- | --- | --- | --- | --- |
| C1 | 4.539 | 1.733 | 1.126 | 4.648 | 1.874 | 6.763 |
| C2 | 3.301 | 1.845 | 1.076 | -7.354 | -0.475 | 0.907 |
| C3 | 2.390 | 2.106 | 2.326 | -4.097 | -0.187 | -7.915 |
| C4 | 1.287 | 3.238 | 2.071 | 5.447 | -2.991 | -0.374 |
| O5 | 1.190 | 3.611 | 0.974 | -1.953 | 1.737 | -3.621 |
| S6 | 1.360 | 0.859 | 2.881 | -0.974 | -2.830 | 1.366 |
| C7 | 0.389 | 0.476 | 1.469 | 1.815 | 3.222 | 0.658 |
| C8 | 0.091 | -0.725 | 1.104 | -2.240 | -1.840 | -0.851 |
| C9 | -0.878 | -1.049 | 0.046 | -0.060 | -2.340 | -0.235 |
| C10 | -1.219 | -2.469 | -0.218 | 5.287 | 4.836 | 7.354 |
| C11 | -2.081 | -2.711 | -1.108 | -3.733 | -8.571 | -6.559 |
| C12 | -2.579 | -1.979 | -2.132 | 6.515 | 9.731 | 9.237 |
| C13 | -3.277 | -2.247 | -3.179 | -10.573 | 4.500 | -5.505 |
| F14 | -4.779 | -2.363 | -2.840 | 1.238 | 1.258 | 0.698 |
| F15 | -3.444 | -1.389 | -4.302 | 1.548 | -0.385 | 2.230 |
| F16 | -3.179 | -3.341 | -3.598 | 2.592 | -9.320 | -4.165 |
| C17 | -2.200 | -0.539 | -1.765 | -6.397 | -0.903 | -9.535 |
| C18 | -1.492 | -0.092 | -0.817 | 5.537 | 1.836 | 5.763 |
| H19 | 5.188 | 1.558 | 0.423 | 2.892 | -1.233 | -4.188 |
| H20 | 5.137 | 2.005 | 2.124 | -1.507 | -0.619 | -1.939 |
| H21 | 2.741 | 1.529 | 0.207 | -0.027 | 0.317 | -0.282 |
| H22 | 2.922 | 2.454 | 3.009 | 4.677 | 2.554 | 6.525 |
| H23 | 0.978 | 3.690 | 2.918 | -1.993 | 1.452 | 2.992 |
| H24 | 0.172 | 1.344 | 0.895 | -0.417 | 0.543 | -0.570 |
| H25 | 0.340 | -1.458 | 1.815 | 0.481 | -1.446 | 0.320 |
| H26 | -0.820 | -3.223 | 0.513 | -0.439 | 0.752 | -1.147 |
| H27 | -2.141 | -3.860 | -1.338 | -0.539 | 1.763 | 0.752 |
| H28 | -2.607 | 0.268 | -2.559 | 0.879 | -1.917 | 1.808 |
| H29 | -1.090 | 0.965 | -0.690 | -1.253 | -1.316 | -0.487 |

COC(=O)[C@H]1CC[C@H](C)CC1

Energy above the relaxed shape: 0.358 eV

| atom | x (Å) | y (Å) | z (Å) | Fx (eV/Å) | Fy (eV/Å) | Fz (eV/Å) |
| --- | --- | --- | --- | --- | --- | --- |
| C1 | -3.252 | 1.486 | -2.588 | 0.797 | 0.498 | 1.155 |
| O2 | -2.194 | 1.461 | -1.600 | 0.295 | -0.664 | 0.420 |
| C3 | -1.913 | 0.186 | -1.081 | 1.339 | 4.872 | 0.242 |
| O4 | -2.523 | -0.730 | -1.419 | -2.205 | -4.008 | -1.118 |
| C5 | -0.768 | 0.252 | -0.122 | 0.204 | 0.274 | -0.147 |
| C6 | -0.730 | -0.961 | 0.776 | -1.387 | -0.648 | 0.139 |
| C7 | 0.450 | -0.925 | 1.733 | -0.646 | -0.588 | -0.776 |
| C8 | 1.736 | -0.773 | 0.969 | 1.253 | -0.002 | -0.263 |
| C9 | 2.923 | -0.705 | 1.935 | 0.571 | -0.684 | -1.232 |
| C10 | 1.702 | 0.476 | 0.077 | 1.044 | -0.818 | -0.806 |
| C11 | 0.553 | 0.425 | -0.907 | -0.711 | 0.402 | 0.235 |
| H12 | -4.163 | 1.128 | -2.140 | -0.414 | 0.104 | 0.046 |
| H13 | -3.295 | 2.525 | -2.913 | -0.204 | -0.236 | 0.065 |
| H14 | -2.983 | 0.842 | -3.382 | 0.160 | -0.592 | -0.971 |
| H15 | -0.904 | 1.145 | 0.476 | -0.048 | 0.307 | 0.144 |
| H16 | -1.716 | -1.074 | 1.316 | 1.019 | 0.271 | -0.376 |
| H17 | -0.701 | -1.841 | 0.120 | 0.251 | 0.024 | 0.214 |
| H18 | 0.444 | -1.844 | 2.307 | 0.156 | -0.139 | 0.245 |
| H19 | 0.325 | -0.104 | 2.412 | 0.007 | 0.543 | 0.507 |
| H20 | 1.891 | -1.650 | 0.308 | -0.216 | 0.268 | 0.282 |
| H21 | 2.981 | -1.605 | 2.528 | -0.075 | -0.269 | 0.324 |
| H22 | 2.846 | 0.133 | 2.583 | -0.129 | 0.807 | 0.652 |
| H23 | 3.893 | -0.633 | 1.404 | -0.527 | 0.068 | 0.127 |
| H24 | 2.655 | 0.565 | -0.511 | -0.659 | -0.092 | 0.672 |
| H25 | 1.640 | 1.332 | 0.726 | -0.142 | 0.623 | 0.193 |
| H26 | 0.485 | 1.358 | -1.492 | 0.104 | -0.488 | 0.078 |
| H27 | 0.650 | -0.436 | -1.578 | 0.161 | 0.171 | -0.050 |

O=C=C(CCCl)c1ccc(Cl)cc1

Energy above the relaxed shape: 0.985 eV

| atom | x (Å) | y (Å) | z (Å) | Fx (eV/Å) | Fy (eV/Å) | Fz (eV/Å) |
| --- | --- | --- | --- | --- | --- | --- |
| O1 | -1.616 | 0.664 | -3.124 | -2.955 | 0.455 | -3.045 |
| C2 | -0.867 | 0.474 | -2.306 | 0.940 | 0.212 | 0.462 |
| C3 | 0.015 | 0.346 | -1.400 | 2.009 | -1.090 | 3.671 |
| C4 | 1.434 | 0.821 | -1.547 | -0.861 | 1.720 | 0.234 |
| C5 | 1.619 | 2.109 | -0.686 | 1.593 | -1.852 | 0.533 |
| Cl6 | 3.335 | 2.633 | -0.751 | 0.228 | 0.008 | -0.196 |
| C7 | -0.374 | -0.307 | -0.116 | -2.628 | -1.004 | 1.059 |
| C8 | -1.834 | -0.590 | 0.133 | 3.723 | -1.197 | 1.411 |
| C9 | -2.253 | -1.355 | 1.221 | 4.473 | 1.629 | 0.162 |
| C10 | -1.263 | -1.659 | 2.194 | -0.906 | -0.259 | -0.701 |
| Cl11 | -1.720 | -2.526 | 3.593 | -0.310 | -0.301 | 0.599 |
| C12 | 0.062 | -1.382 | 2.017 | 2.266 | -0.351 | 1.275 |
| C13 | 0.544 | -0.751 | 0.888 | -1.591 | 1.360 | -2.495 |
| H14 | 1.605 | 1.129 | -2.572 | 0.395 | -0.358 | -0.172 |
| H15 | 2.089 | 0.033 | -1.213 | 0.504 | -0.050 | -0.186 |
| H16 | 1.081 | 2.943 | -1.019 | -1.054 | 0.815 | -0.476 |
| H17 | 1.491 | 1.920 | 0.377 | -0.526 | -0.001 | -0.175 |
| H18 | -2.553 | -0.432 | -0.577 | -1.455 | 0.910 | -1.908 |
| H19 | -3.213 | -1.602 | 1.426 | -2.817 | -0.675 | 0.236 |
| H20 | 0.842 | -1.682 | 2.782 | -1.347 | 0.274 | -0.838 |
| H21 | 1.577 | -0.539 | 0.676 | 0.318 | -0.246 | 0.548 |